## Calculated enthalpies of homolysis (isolated molecules, 298.15 K, some bonds left out, machine-learned potential, ±2 kJ/mol)

### COCS(=O)(=O)NCC(C)C

bond: radicals formed; enthalpy of homolysis (kJ/mol)
C-H: [CH2]C(C)CNS(=O)(=O)COC + [H] (hydrogen atom); 426.8
N-H: COCS(=O)(=O)[N]CC(C)C + [H] (hydrogen atom); 423.6
C-H: [CH2]OCS(=O)(=O)NCC(C)C + [H] (hydrogen atom); 411.1
C-H: COCS(=O)(=O)NC[C](C)C + [H] (hydrogen atom); 407.5
C-H: CO[CH]S(=O)(=O)NCC(C)C + [H] (hydrogen atom); 402.8
C-H: COCS(=O)(=O)N[CH]C(C)C + [H] (hydrogen atom); 397.2
C-N: COCS([NH])(=O)=O + [CH2]C(C)C; 381.8
C-C: C[CH]CNS(=O)(=O)COC + [CH3] (methyl radical); 373.3
C-O: C[O] (methoxy radical) + [CH2]S(=O)(=O)NCC(C)C; 360.0
C-O: [CH3] (methyl radical) + CC(C)CNS(=O)(=O)C[O]; 359.6
C-C: [CH2]NS(=O)(=O)COC + C[CH]C (isopropyl radical); 351.7
N-S: COC[S](=O)=O + CC(C)C[NH]; 309.0
C-S: [CH2]OC + CC(C)CN[S](=O)=O; 288.1

### CN(c1nc2c([nH]1)CCCC2)C1CC(C(N)=O)(C(F)F)CCN1

C-F: CN(c1nc2c([nH]1)CCCC2)C1CC([CH]F)(C(N)=O)CCN1 + [F] (fluorine atom); 508.8
N-H: CN(c1nc2c([nH]1)CCCC2)C1CC(C([NH])=O)(C(F)F)CCN1 + [H] (hydrogen atom); 474.9
C-N: C[N]C1CC(C(N)=O)(C(F)F)CCN1 + [c]1nc2c([nH]1)CCCC2; 448.5
C-H: CN(c1nc2c([nH]1)CCCC2)C1CC([C](F)F)(C(N)=O)CCN1 + [H] (hydrogen atom); 432.4
C-N: CN(c1nc2c([nH]1)CCCC2)C1CC([C]=O)(C(F)F)CCN1 + [NH2] (amino radical); 428.9
C-H: CN(c1nc2c([nH]1)C[CH]CC2)C1CC(C(N)=O)(C(F)F)CCN1 + [H] (hydrogen atom); 415.4
C-H: CN(c1nc2c([nH]1)CC[CH]C2)C1CC(C(N)=O)(C(F)F)CCN1 + [H] (hydrogen atom); 414.8
C-H: CN(c1nc2c([nH]1)CCCC2)C1[CH]C(C(N)=O)(C(F)F)CCN1 + [H] (hydrogen atom); 413.2
C-H: CN(c1nc2c([nH]1)CCCC2)C1CC(C(N)=O)(C(F)F)C[CH]N1 + [H] (hydrogen atom); 400.6
N-H: CN(c1nc2c([nH]1)CCCC2)C1CC(C(N)=O)(C(F)F)CC[N]1 + [H] (hydrogen atom); 386.8
C-H: [CH2]N(c1nc2c([nH]1)CCCC2)C1CC(C(N)=O)(C(F)F)CCN1 + [H] (hydrogen atom); 383.1
C-H: CN([C]1CC(C(N)=O)(C(F)F)CCN1)c1nc2c([nH]1)CCCC2 + [H] (hydrogen atom); 381.5
C-H: CN(c1nc2c([nH]1)CCC[CH]2)C1CC(C(N)=O)(C(F)F)CCN1 + [H] (hydrogen atom); 367.9
C-C: CN(c1nc2c([nH]1)CCCC2)C1C[C](C(F)F)CCN1 + N[C]=O; 362.7
C-C: CN(c1nc2c([nH]1)CCCC2)C1C[C](C(N)=O)CCN1 + F[CH]F; 355.5
C-H: CN(c1nc2c([nH]1)[CH]CCC2)C1CC(C(N)=O)(C(F)F)CCN1 + [H] (hydrogen atom); 353.2
N-H: CN(C1=NC2=C(CCCC2)[N]1)C1CC(C(N)=O)(C(F)F)CCN1 + [H] (hydrogen atom); 325.8
C-N: [CH3] (methyl radical) + NC(=O)C1(C(F)F)CCNC([N]c2nc3c([nH]2)CCCC3)C1; 259.2

### CN(C)c1cc(C2CC2)on1

C-C: CN(C)c1c[c]on1 + [CH]1CC1; 505.4
C-H: CN(C)c1[c]c(C2CC2)on1 + [H] (hydrogen atom); 503.5
C-H: CN(C)c1cc(C2[CH]C2)on1 + [H] (hydrogen atom); 458.7
C-N: C[N]C + [c]1cc(C2CC2)on1; 427.0
C-H: CN(C)c1cc([C]2CC2)on1 + [H] (hydrogen atom); 416.0
C-H: [CH2]N(C)c1cc(C2CC2)on1 + [H] (hydrogen atom); 388.1
C-N: [CH3] (methyl radical) + C[N]c1cc(C2CC2)on1; 316.2

### CCc1cccnc1OC

C-H: CCc1c[c]cnc1OC + [H] (hydrogen atom); 478.2
C-H: CCc1[c]ccnc1OC + [H] (hydrogen atom); 469.7
C-H: CCc1cc[c]nc1OC + [H] (hydrogen atom); 453.0
C-C: [CH2]C (ethyl radical) + COc1[c]cccn1; 438.2
C-O: CCc1[c]nccc1 + C[O] (methoxy radical); 437.2
C-H: [CH2]Cc1cccnc1OC + [H] (hydrogen atom); 427.0
C-H: [CH2]Oc1ncccc1CC + [H] (hydrogen atom); 411.4
C-H: C[CH]c1cccnc1OC + [H] (hydrogen atom); 363.8
C-C: [CH3] (methyl radical) + [CH2]c1cccnc1OC; 322.8
C-O: CCc1cccnc1[O] + [CH3] (methyl radical); 299.4

### CC1CCC(=O)C(F)C1

C-F: CC1C[CH]C(=O)CC1 + [F] (fluorine atom); 431.1
C-H: [CH2]C1CCC(=O)C(F)C1 + [H] (hydrogen atom); 427.2
C-H: CC1[CH]C(F)C(=O)CC1 + [H] (hydrogen atom); 417.2
C-H: CC1[CH]CC(=O)C(F)C1 + [H] (hydrogen atom); 414.9
C-H: C[C]1CCC(=O)C(F)C1 + [H] (hydrogen atom); 409.5
C-H: CC1C[CH]C(=O)C(F)C1 + [H] (hydrogen atom); 387.6
C-C: [CH3] (methyl radical) + O=C1CC[CH]CC1F; 375.9
C-H: CC1CCC(=O)[C](F)C1 + [H] (hydrogen atom); 369.7

### COC1CCCC(C(N)=O)C1

N-H: COC1CCCC(C([NH])=O)C1 + [H] (hydrogen atom); 468.2
C-H: COC1CC[CH]C(C(N)=O)C1 + [H] (hydrogen atom); 418.7
C-H: COC1[CH]CCC(C(N)=O)C1 + [H] (hydrogen atom); 416.6
C-H: COC1C[CH]CC(C(N)=O)C1 + [H] (hydrogen atom); 415.1
C-N: COC1CCCC([C]=O)C1 + [NH2] (amino radical); 412.0
C-H: [CH2]OC1CCCC(C(N)=O)C1 + [H] (hydrogen atom); 402.2
C-H: CO[C]1CCCC(C(N)=O)C1 + [H] (hydrogen atom); 400.2
C-H: COC1CCC[C](C(N)=O)C1 + [H] (hydrogen atom); 386.8
C-O: C[O] (methoxy radical) + NC(=O)C1C[CH]CCC1; 363.5
C-C: COC1C[CH]CCC1 + N[C]=O; 362.4
C-O: [CH3] (methyl radical) + NC(=O)C1CCCC([O])C1; 351.2